Conformers (calculated, gas phase, atoms numbered as in the SMILES, hydrogens last, ±0.1 kcal/mol):

CC(=O)Oc1ccc2nc(C(N)=O)[nH]c2c1:

conformer  shape                                                                        relative energy (kcal/mol)
1          C1-C2-O4-C5 -179°; C2-O4-C5-C6 126°; N9-C10-C11-N12 0°; C10-C11-N12-H22 -1°  0.00
2          C1-C2-O4-C5 0°; C2-O4-C5-C6 90°; N9-C10-C11-N12 0°; C10-C11-N12-H22 1°       3.87

CC(=O)Oc1nccc([SiH3])n1:

conformer  shape                               relative energy (kcal/mol)
1          C1-C2-O4-C5 180°; C2-O4-C5-N6 92°   0.00
2          C1-C2-O4-C5 -33°; C2-O4-C5-N6 147°  3.45
3          C1-C2-O4-C5 31°; C2-O4-C5-N6 40°    3.60